Relaxed molecules, calculated positions (Å). Atoms in no particular order

atom x y z
H1 1.117 1.181 -5.938
H2 0.559 2.764 -5.395
H3 2.130 2.156 -4.871
H4 -1.780 -0.983 0.313
H5 1.369 -0.303 3.906
C6 -0.284 -0.591 1.741
H7 0.826 0.536 -0.444
C8 -0.680 0.130 -1.857
H9 -1.944 -1.653 2.586
C10 1.104 1.870 -5.095
C11 -0.807 -0.537 0.496
C12 -0.979 -1.226 2.835
H13 -1.650 -0.320 -2.029
C14 0.475 1.251 -3.935
H15 -1.174 -1.842 4.847
O16 1.062 -0.951 5.779
C17 0.715 -0.825 4.622
H18 0.686 -0.144 1.914
C19 -0.044 0.739 -2.970
C20 -0.557 -1.340 4.115
C21 -0.144 0.087 -0.618

Bonds of each atom but hydrogen, with their lengths:
C6: C11 1.351, C12 1.443, H18 1.082
C8: H13 1.083, C19 1.419, C21 1.351
C10: H1 1.089, H2 1.089, H3 1.088, C14 1.458
C11: H4 1.086, C6 1.351, C21 1.439
C12: C6 1.443, H9 1.084, C20 1.353
C14: C10 1.458, C19 1.209
O16: C17 1.214
C17: H5 1.101, O16 1.214, C20 1.463
C19: C8 1.419, C14 1.209
C20: C12 1.353, H15 1.081, C17 1.463
C21: H7 1.083, C8 1.351, C11 1.439

Double bonds: C6=C11, C8=C21, C12=C20, O16=C17
Triple bond: C14#C19

SMILES: CC#C/C=C/C=C/C=C\C=O

Atoms in the order of the SMILES: C10, C14, C19, C8, C21, C11, C6, C12, C20, C17, O16

atom x y z
H1 -3.235 1.461 0.702
H2 2.594 0.568 -2.848
F3 -0.359 -0.303 4.022
H4 -2.645 -0.300 3.142
F5 1.215 0.315 2.653
C6 -0.989 0.170 1.800
C7 2.031 -0.221 -2.340
H8 2.715 -0.671 -1.622
H9 -0.748 -0.854 1.502
S10 -0.644 1.268 0.398
C11 0.717 0.444 -0.345
O12 0.598 -1.417 -3.874
C13 -0.090 0.521 2.972
H14 2.484 -2.532 -4.478
H15 -0.204 1.553 3.300
H16 1.505 0.104 0.315
C17 -2.428 0.247 2.232
C18 -3.402 0.908 1.614
C19 0.818 0.338 -1.670
H20 0.007 0.670 -2.308
O21 2.778 -1.928 -3.784
C22 1.687 -1.236 -3.397
H23 -4.405 0.895 2.015

Bonds of each atom but hydrogen, with their lengths:
F3: C13 1.362
F5: C13 1.359
C6: H9 1.093, S10 1.814, C13 1.518, C17 1.504
C7: H2 1.094, H8 1.089, C19 1.494, C22 1.505
S10: C6 1.814, C11 1.756
C11: S10 1.756, H16 1.083, C19 1.333
O12: C22 1.203
C13: F3 1.362, F5 1.359, C6 1.518, H15 1.089
C17: H4 1.084, C6 1.504, C18 1.329
C18: H1 1.080, C17 1.329, H23 1.080
C19: C7 1.494, C11 1.333, H20 1.084
O21: H14 0.966, C22 1.349
C22: C7 1.505, O12 1.203, O21 1.349

Double bonds: C11=C19, O12=C22, C17=C18

SMILES: C=C[C@@H](S/C=C/CC(=O)O)C(F)F

Atoms in the order of the SMILES: C18, C17, C6, S10, C11, C19, C7, C22, O12, O21, C13, F3, F5